**Proton affinities (calculated, gas phase, 298.15 K, machine-learned potential, ±0.5 kcal/mol)**

C1=C(c2ccncc2)C(c2ccco2)CC1:

| ion formed | atom | proton affinity (kcal/mol) |
| --- | --- | --- |
| C1=C(c2cc[nH+]cc2)C(c2ccco2)CC1 | N | 231.9 |

C1=C(c2ccncc2)CCC1:

| ion formed | atom | proton affinity (kcal/mol) |
| --- | --- | --- |
| C1=C(c2cc[nH+]cc2)CCC1 | N | 230.6 |

C1=CC(C2CO2)CC1:

| ion formed | atom | proton affinity (kcal/mol) |
| --- | --- | --- |
| C1=CC(C2C[OH+]2)CC1 | O | 199.3 |

C1=CC(Oc2ccccc2)CC1:

| ion formed | atom | proton affinity (kcal/mol) |
| --- | --- | --- |
| C1=CC([OH+]c2ccccc2)CC1 | O | 199.1 |